Computed conformers (isolated molecules, atoms numbered as in the SMILES, hydrogens last, machine-learned potential, ±0.4 kJ/mol):

**CC(C)[C@@H]1[C@@H](S)NCC[C@H]1O[C@H]1CC[C@@H](C)C1**

| conformer | shape | energy above the lowest (kJ/mol) |
| --- | --- | --- |
| 1 | C1-C2-C4-C5 -76°; C4-C5-S6-H27 45°; C9-C10-O11-C12 -125°; C10-O11-C12-C13 76°; C2 on C4 axial; S6 on C5 axial; O11 on C10 axial | 0.00 |
| 2 | C1-C2-C4-C5 -68°; C4-C5-S6-H27 -147°; C9-C10-O11-C12 -141°; C10-O11-C12-C13 159°; C2 on C4 axial; S6 on C5 axial; O11 on C10 axial | 6.08 |
| 3 | C1-C2-C4-C5 -88°; C4-C5-S6-H27 172°; C9-C10-O11-C12 -86°; C10-O11-C12-C13 166°; C2 on C4 equatorial; S6 on C5 equatorial; O11 on C10 equatorial | 7.66 |
| 4 | C1-C2-C4-C5 -159°; C4-C5-S6-H27 49°; C9-C10-O11-C12 -144°; C10-O11-C12-C13 163°; C2 on C4 axial; S6 on C5 axial; O11 on C10 axial | 9.15 |
| 5 | C1-C2-C4-C5 -89°; C4-C5-S6-H27 172°; C9-C10-O11-C12 -105°; C10-O11-C12-C13 75°; C2 on C4 equatorial; S6 on C5 equatorial; O11 on C10 equatorial | 10.49 |

**CC(C)[C@@H]1[C@H](S)NCC[C@@H]1O[C@@H]1CC[C@@H](C)C1**

| conformer | shape | energy above the lowest (kJ/mol) |
| --- | --- | --- |
| 1 | C1-C2-C4-C5 -171°; C4-C5-S6-H27 -34°; C9-C10-O11-C12 67°; C10-O11-C12-C13 -169° | 0.00 |
| 2 | C1-C2-C4-C5 -95°; C4-C5-S6-H27 174°; C9-C10-O11-C12 168°; C10-O11-C12-C13 -71°; C2 on C4 axial; S6 on C5 equatorial; O11 on C10 equatorial | 2.20 |
| 3 | C1-C2-C4-C5 87°; C4-C5-S6-H27 147°; C9-C10-O11-C12 148°; C10-O11-C12-C13 -78°; C2 on C4 axial; S6 on C5 equatorial; O11 on C10 equatorial | 2.45 |
| 4 | C1-C2-C4-C5 86°; C4-C5-S6-H27 149°; C9-C10-O11-C12 67°; C10-O11-C12-C13 -99°; C2 on C4 axial; S6 on C5 equatorial; O11 on C10 equatorial | 5.49 |
| 5 | C1-C2-C4-C5 84°; C4-C5-S6-H27 -75°; C9-C10-O11-C12 66°; C10-O11-C12-C13 -94°; C2 on C4 axial; S6 on C5 equatorial; O11 on C10 equatorial | 6.15 |

**CC(=O)CN(Cl)C(=O)O**

| conformer | shape | energy above the lowest (kJ/mol) |
| --- | --- | --- |
| 1 | C1-C2-C4-N5 179°; C2-C4-N5-Cl6 76°; C4-N5-C7-O8 -21°; N5-C7-O9-H15 177° | 0.00 |
| 2 | C1-C2-C4-N5 30°; C2-C4-N5-Cl6 70°; C4-N5-C7-O8 -11°; N5-C7-O9-H15 178° | 0.98 |
| 3 | C1-C2-C4-N5 -169°; C2-C4-N5-Cl6 75°; C4-N5-C7-O8 157°; N5-C7-O9-H15 -178° | 4.61 |
| 4 | C1-C2-C4-N5 -25°; C2-C4-N5-Cl6 -70°; C4-N5-C7-O8 -165°; N5-C7-O9-H15 176° | 6.10 |

**O=S(=O)(Nc1cncnn1)[C@@H]1NCC[C@H]1Nc1nnco1**

| conformer | shape | energy above the lowest (kJ/mol) |
| --- | --- | --- |
| 1 | O1-S2-N4-C5 -62°; S2-N4-C5-C6 -35°; O1-S2-C11-N12 85°; C14-C15-N16-C17 -176°; C15-N16-C17-N18 7°; hydrogen bond N4-H···N18 1.99 Å | 0.00 |
| 2 | O1-S2-N4-C5 -179°; S2-N4-C5-C6 38°; O1-S2-C11-N12 82°; C14-C15-N16-C17 -179°; C15-N16-C17-N18 -147° | 0.83 |
| 3 | O1-S2-N4-C5 -153°; S2-N4-C5-C6 133°; O1-S2-C11-N12 175°; C14-C15-N16-C17 -74°; C15-N16-C17-N18 -15°; hydrogen bond N12-H···N10 2.15 Å | 9.28 |
| 4 | O1-S2-N4-C5 155°; S2-N4-C5-C6 25°; O1-S2-C11-N12 47°; C14-C15-N16-C17 68°; C15-N16-C17-N18 -10° | 11.62 |
| 5 | O1-S2-N4-C5 -35°; S2-N4-C5-C6 129°; O1-S2-C11-N12 -79°; C14-C15-N16-C17 -77°; C15-N16-C17-N18 13°; hydrogen bond N16-H···N10 2.27 Å | 11.99 |

**C=NC(=O)Cc1ccncc1**

| conformer | shape | energy above the lowest (kJ/mol) |
| --- | --- | --- |
| 1 | C1-N2-C3-O4 71°; N2-C3-C5-C6 77°; C3-C5-C6-C7 69° | 0.00 |
| 2 | C1-N2-C3-O4 -66°; N2-C3-C5-C6 -68°; C3-C5-C6-C7 99° | 0.14 |
| 3 | C1-N2-C3-O4 53°; N2-C3-C5-C6 168°; C3-C5-C6-C7 -115° | 2.94 |
| 4 | C1-N2-C3-O4 -48°; N2-C3-C5-C6 81°; C3-C5-C6-C7 78° | 3.28 |

**CC(=O)Oc1ccc2cc([N+](=O)[O-])oc2c1**

| conformer | shape | energy above the lowest (kJ/mol) |
| --- | --- | --- |
| 1 | C1-C2-O4-C5 -178°; C2-O4-C5-C6 65°; C9-C10-N11-O12 1° | 0.00 |
| 2 | C1-C2-O4-C5 -2°; C2-O4-C5-C6 -90°; C9-C10-N11-O12 180° | 18.79 |